## Calculated conformers (gas phase, atoms numbered as in the SMILES, hydrogens last, machine-learned potential, ±0.4 kJ/mol)

### N#CN1C[C@H](N)C[C@@H](O[C@@](N)(CO)[N+](=O)[O-])C1

conformer: shape | ΔE (kJ/mol)
- 1: C4-C5-N6-H21 -48°; C7-C8-O9-C10 -106°; C8-O9-C10-N11 45°; O9-C10-N11-H26 -177°; O9-C10-C12-O13 -169°; hydrogen bond O13-H···O16 2.17 Å | 0.0
- 2: C4-C5-N6-H21 -57°; C7-C8-O9-C10 -141°; C8-O9-C10-N11 -165°; O9-C10-N11-H26 -35°; O9-C10-C12-O13 -63°; hydrogen bond O13-H···N11 2.28 Å | 0.1
- 3: C4-C5-N6-H21 59°; C7-C8-O9-C10 -128°; C8-O9-C10-N11 164°; O9-C10-N11-H26 -45°; O9-C10-C12-O13 56°; hydrogen bond O13-H···O16 2.24 Å | 2.7
- 4: C4-C5-N6-H21 -174°; C7-C8-O9-C10 -169°; C8-O9-C10-N11 -82°; O9-C10-N11-H26 -63°; O9-C10-C12-O13 171°; hydrogen bond O13-H···O15 2.26 Å | 3.6
- 5: C4-C5-N6-H21 57°; C7-C8-O9-C10 -177°; C8-O9-C10-N11 33°; O9-C10-N11-H26 -156°; O9-C10-C12-O13 -70° | 3.9

### CC(=O)c1ccc2cc(C(=O)O[C@H]3CC[C@H](P(C)C)C3)ccc2c1

- 1: C1-C2-C4-C5 179°; C8-C9-C10-O11 -179°; C9-C10-O12-C13 179°; C10-O12-C13-C14 169°; C15-C16-P17-C18 75° | 0.0
- 2: C1-C2-C4-C5 -179°; C8-C9-C10-O11 -1°; C9-C10-O12-C13 180°; C10-O12-C13-C14 168°; C15-C16-P17-C18 176° | 0.8
- 3: C1-C2-C4-C5 -179°; C8-C9-C10-O11 4°; C9-C10-O12-C13 -180°; C10-O12-C13-C14 82°; C15-C16-P17-C18 67° | 5.9
- 4: C1-C2-C4-C5 180°; C8-C9-C10-O11 -1°; C9-C10-O12-C13 180°; C10-O12-C13-C14 167°; C15-C16-P17-C18 -67° | 6.1
- 5: C1-C2-C4-C5 -180°; C8-C9-C10-O11 1°; C9-C10-O12-C13 -178°; C10-O12-C13-C14 81°; C15-C16-P17-C18 -67° | 6.5

### C=Cc1cccc(C(=O)OCC=O)c1

- 1: C1-C2-C3-C4 179°; C6-C7-C8-O9 177°; C7-C8-O10-C11 175°; C8-O10-C11-C12 -75°; O10-C11-C12-O13 -2° | 0.0
- 2: C1-C2-C3-C4 8°; C6-C7-C8-O9 178°; C7-C8-O10-C11 176°; C8-O10-C11-C12 -75°; O10-C11-C12-O13 -1° | 0.1
- 3: C1-C2-C3-C4 -7°; C6-C7-C8-O9 -3°; C7-C8-O10-C11 176°; C8-O10-C11-C12 -76°; O10-C11-C12-O13 -1° | 0.3
- 4: C1-C2-C3-C4 179°; C6-C7-C8-O9 -1°; C7-C8-O10-C11 -180°; C8-O10-C11-C12 -179°; O10-C11-C12-O13 0° | 4.0

### CC#CC=C=Cc1ccccc1

conformer: shape; ΔE (kJ/mol)
- 1: C5-C6-C7-C8 177°; 0.0
- 2: C5-C6-C7-C8 -180°; 0.0
- 3: C5-C6-C7-C8 -2°; 0.1
- 4: C5-C6-C7-C8 -2°; 0.1